## Proton affinities, computed (isolated molecules, 298.15 K, machine-learned potential, ±0.5 kcal/mol)

### CC(C)c1cc(C(=O)O)on1

{"ion_formed": "CC(C)c1cc(C(=O)O)o[nH+]1", "atom": "N", "proton_affinity_kcal_per_mol": 206.1}
{"ion_formed": "CC(C)c1cc(C(O)=[OH+])on1", "atom": "O", "proton_affinity_kcal_per_mol": 191.9}
{"ion_formed": "CC(C)c1cc(C(=O)[OH2+])on1", "atom": "O", "proton_affinity_kcal_per_mol": 171.2}

### C=CC(SC)SC=CF

{"ion_formed": "C=CC(SC=CF)[SH+]C", "atom": "S", "proton_affinity_kcal_per_mol": 201.9}
{"ion_formed": "C=CC(SC)[SH+]C=CF", "atom": "S", "proton_affinity_kcal_per_mol": 199.3}

### C=C(C)CC(C=O)=NC

{"ion_formed": "C=C(C)CC(C=O)=[NH+]C", "atom": "N", "proton_affinity_kcal_per_mol": 219.7}
{"ion_formed": "C=C(C)CC(C=[OH+])=NC", "atom": "O", "proton_affinity_kcal_per_mol": 198.4}

### COCC(CO)C[Si](C)(C)C

{"ion_formed": "C[OH+]CC(CO)C[Si](C)(C)C", "atom": "O", "proton_affinity_kcal_per_mol": 213.9}